# Electron affinities of radicals, calculated (isolated molecules, 298.15 K, ±0.5 kcal/mol)

| radical | anion | electron affinity (kcal/mol) |
| --- | --- | --- |
| C=CCOC([CH]C#N)C=C | C=CCOC(C=C)[CH-]C#N | 43.1 |
| C=CC[N]c1cccc(F)c1 | C=CC[N-]c1cccc(F)c1 | 46.6 |
| CSCCCC[CH]C(N)=O | CSCCCC[CH-]C(N)=O | 35.6 |
| CSCCCCCC([NH])=O | CSCCCCCC([NH-])=O | 73.3 |